**Computed conformers of C#CN1CCN([N+](=O)[O-])CC1 (isolated molecules, atoms numbered as in the SMILES, hydrogens last, machine-learned potential, ±0.1 kcal/mol)**

conformer	shape	ΔE (kcal/mol)
1	C5-N6-N7-O8 24°	0.00
2	C5-N6-N7-O8 24°	0.29
3	C5-N6-N7-O8 -23°	5.40
4	C5-N6-N7-O8 159°	5.48